## Isomers, calculated (gas phase, 298.15 K)

### C11H22N2O (±0.03 eV)

isomer	ΔH relative to the lowest isomer listed (eV)
CC(=O)N[C@H]1CCC[C@@H](C(C)(C)C)N1	0.000
C[C@H]1CC[C@H](CN)CC[C@@H](C(N)=O)C1	0.401
CC(C)(C)C[C@H](C(=O)NCN)C1CC1	1.086
C[C@H]1C[C@H]2[C@H](C)OCN[C@]2(C)N(C)C1	1.149
CN(C)[C@H]1CC[C@H](O)[C@@H]2CCCN[C@@H]21	1.285
CCO[C@]12CCCCCC[C@@H]1CNN2	2.208

### C18H26N4 (±0.014 eV)

isomer	ΔH relative to the lowest isomer listed (eV)
C#Cc1nc2c(n1[C@H](C)[C@@]13CCNC[C@@H]1CCNC3)CCC2	0.000
C#Cc1nc2c(n1[C@H](C)[C@]13CCNC[C@H]1CCNC3)CCC2	0.055
C#Cc1nc2c(n1[C@H](C)[C@@]13CCNC[C@H]1CCNC3)CCC2	0.172
C#Cc1nc2c(n1[C@H](C)[C@]13CCNC[C@@H]1CCNC3)CCC2	0.215

### C8H15NO4 (±0.01 eV)

isomer	ΔH relative to the lowest isomer listed (eV)
CCO[C@H]1CCO[C@H]([N+](=O)[O-])CC1	0.000
CCO[C@H]1CCO[C@@H]([N+](=O)[O-])CC1	0.093

### C17H26O3 (±0.013 eV)

isomer	ΔH relative to the lowest isomer listed (eV)
C=CC[C@](C)(C(C)=O)[C@H]1CCCCC[C@]1(C=C)C(=O)O	0.000
C=CC[C@](C)(C(C)=O)[C@@H]1CCCCC[C@]1(C=C)C(=O)O	0.057
C=CC[C@](C)(C(C)=O)[C@@H]1CCCCC[C@@]1(C=C)C(=O)O	0.086
C=CC[C@](C)(C(C)=O)[C@H]1CCCCC[C@@]1(C=C)C(=O)O	0.196

### C5H11O5PS (±0.01 eV)

isomer	ΔH relative to the lowest isomer listed (eV)
CS(=O)(=O)C/C=C\CP(=O)(O)O	0.000
CS(=O)(=O)C/C=C/CP(=O)(O)O	0.149

### C8H8N4O (±0.02 eV)

isomer	ΔH relative to the lowest isomer listed (eV)
CC(=O)Nc1cc(C#N)cc(N)n1	0.000
N#CNC(=O)Nc1ccc(N)cc1	0.477
N#CCNC(=O)Nc1ccncc1	0.679
C#Cc1ncc(N)c(NC(C)=O)n1	1.849
COc1ccc2ncnnc2c1N	2.040
OCCc1cnnc2ncncc12	2.224
COc1cnc2ncnnc2c1C	2.377
C#Cc1ncnn1C(=C)NC(C)=O	3.011
OCCc1cnnc2ccnnc12	3.087
c1ccc(NCc2nnon2)cc1	3.481

### C13H15NO2 (±0.011 eV)

isomer	ΔH relative to the lowest isomer listed (eV)
CC(=O)C[C@H]1C(=O)N[C@@H]1Cc1ccccc1	0.000
CC(=O)C[C@H]1C(=O)N[C@H]1Cc1ccccc1	0.052

### C16H30N2O2S2 (±0.04 eV)

isomer	ΔH relative to the lowest isomer listed (eV)
CS(=O)(=O)[C@H]1CNC[C@H]2[C@H](CC3CCCCC3)CN[C@@H](S)[C@H]21	0.000
S[C@H](O[C@H]1CSCN1)O[C@@H]1CCCCC[C@H]2CCNCC[C@@H]21	0.895